## Enthalpies of isomers, computed (isolated molecules, 298.15 K)

### C6H13NOSi (±0.8 kJ/mol)

isomer	relative enthalpy (kJ/mol)
O/N=C(/C[SiH3])C1CCC1	7.4
O/N=C(\C[SiH3])C1CCC1	0.0

### C6H10BrNO2 (±0.8 kJ/mol)

isomer	relative enthalpy (kJ/mol)
O=C(O)[C@H]1CCC[C@H](Br)N1	0.0
O=C(O)[C@H]1CCC[C@@H](Br)N1	26.2

### C9H14F2OS (±2 kJ/mol)

isomer	relative enthalpy (kJ/mol)
FC(F)[C@H]1C[C@H]2CCCO[C@@H]2CS1	0.0
C=C[C@H](C[C@@H](C=C)[S@](C)=O)C(F)F	182.6